Relaxed molecules, calculated positions (Å). Atoms in the order of the SMILES, hydrogens last

19
C6H11BrO
C -1.312 -2.587 0.121
C -0.359 -1.420 0.332
C -0.310 -0.515 -0.894
C 0.642 0.643 -0.700
Br 0.854 1.642 -2.377
C 0.169 1.673 0.321
C 1.214 2.599 0.877
O -0.989 1.710 0.665
H -2.320 -2.227 -0.078
H -1.353 -3.231 0.998
H -1.001 -3.195 -0.729
H -0.675 -0.840 1.199
H 0.646 -1.798 0.546
H -1.304 -0.118 -1.103
H 0.009 -1.090 -1.765
H 1.651 0.311 -0.463
H 1.909 2.021 1.489
H 0.741 3.361 1.489
H 1.788 3.058 0.074

Bonds of each atom but hydrogen, with their lengths:
C1: C2 1.521, H9 1.089, H10 1.089, H11 1.090
C2: C1 1.521, C3 1.525, H12 1.090, H13 1.095
C3: C2 1.525, C4 1.512, H14 1.091, H15 1.091
C4: C3 1.512, Br5 1.963, C6 1.525, H16 1.088
Br5: C4 1.963
C6: C4 1.525, C7 1.503, O8 1.209
C7: C6 1.503, H17 1.092, H18 1.086, H19 1.089
O8: C6 1.209

Double bond: C6=O8

C4 [C@@H]: H16, Br5, C6 clockwise seen from C3

SMILES: CCC[C@@H](Br)C(C)=O

27
C8H17FO
C -0.179 2.066 -0.943
C -0.514 0.604 -1.223
C 0.018 0.210 -2.600
C -2.030 0.401 -1.208
C 0.121 -0.314 -0.178
F 1.526 -0.232 -0.320
C -0.196 -0.016 1.272
C 0.097 -1.172 2.227
C 1.527 -1.692 2.180
O 2.487 -0.674 2.397
H -0.596 2.699 -1.728
H 0.899 2.221 -0.921
H -0.595 2.400 0.007
H 1.095 0.353 -2.662
H -0.201 -0.837 -2.818
H -0.455 0.820 -3.370
H -2.480 0.953 -2.033
H -2.288 -0.652 -1.333
H -2.483 0.758 -0.286
H -0.133 -1.350 -0.423
H 0.373 0.866 1.569
H -1.250 0.247 1.360
H -0.119 -0.841 3.245
H -0.577 -2.005 2.011
H 1.670 -2.423 2.974
H 1.719 -2.197 1.229
H 2.569 -0.190 1.572

Bonds of each atom but hydrogen, with their lengths:
C1: C2 1.526, H11 1.091, H12 1.089, H13 1.090
C2: C1 1.526, C3 1.528, C4 1.530, C5 1.529
C3: C2 1.528, H14 1.088, H15 1.092, H16 1.090
C4: C2 1.530, H17 1.090, H18 1.091, H19 1.088
C5: C2 1.529, F6 1.415, C7 1.514, H20 1.094
F6: C5 1.415
C7: C5 1.514, C8 1.528, H21 1.091, H22 1.090
C8: C7 1.528, C9 1.522, H23 1.092, H24 1.093
C9: C8 1.522, O10 1.416, H25 1.089, H26 1.094
O10: C9 1.416, H27 0.960

C5 [C@@H]: H20, F6, C7 clockwise seen from C2

SMILES: CC(C)(C)[C@@H](F)CCCO

21
C8H7ClN2O3
O -0.811 1.328 3.062
N -1.677 1.377 2.239
C -1.414 2.265 1.061
Cl 0.142 3.087 1.119
C -1.602 1.425 -0.203
C -0.575 0.337 -0.358
C -0.748 -0.893 0.277
C 0.206 -1.895 0.158
C 1.332 -1.645 -0.609
N 2.345 -2.699 -0.744
O 3.330 -2.453 -1.424
O 2.142 -3.756 -0.165
C 1.535 -0.437 -1.256
C 0.571 0.552 -1.123
H -2.197 3.021 1.122
H -2.602 0.994 -0.151
H -1.573 2.101 -1.056
H -1.634 -1.072 0.871
H 0.090 -2.852 0.641
H 2.426 -0.288 -1.845
H 0.712 1.504 -1.617

Bonds of each atom but hydrogen, with their lengths:
O1: N2 1.196
N2: O1 1.196, C3 1.498
C3: N2 1.498, Cl4 1.761, C5 1.529, H15 1.090
Cl4: C3 1.761
C5: C3 1.529, C6 1.504, H16 1.090, H17 1.089
C6: C5 1.504, C7 1.395, C14 1.395
C7: C6 1.395, C8 1.389, H18 1.082
C8: C7 1.389, C9 1.385, H19 1.078
C9: C8 1.385, N10 1.468, C13 1.385
N10: C9 1.468, O11 1.222, O12 1.222
O11: N10 1.222
O12: N10 1.222
C13: C9 1.385, C14 1.387, H20 1.078
C14: C6 1.395, C13 1.387, H21 1.082

Double bonds: O1=N2, N10=O11
Aromatic bonds: C6:C7, C6:C14, C7:C8, C8:C9, C9:C13, C13:C14

C3 [C@@H]: H15, Cl4, C5 clockwise seen from N2

SMILES: O=N[C@@H](Cl)Cc1ccc([N+](=O)[O-])cc1

26
C11H11NO3
C 1.274 -1.718 1.849
C 1.360 -1.671 0.356
O 2.378 -1.400 -0.244
C 0.099 -2.034 -0.459
O 0.410 -1.941 -1.808
O -0.252 -3.363 -0.125
C -1.111 -1.171 -0.112
C -0.854 0.310 -0.199
C -0.579 0.920 -1.424
C -0.327 2.281 -1.497
C -0.356 3.057 -0.337
C -0.100 4.466 -0.408
N 0.107 5.605 -0.465
C -0.643 2.464 0.892
C -0.888 1.099 0.951
H 2.273 -1.781 2.268
H 0.663 -2.558 2.169
H 0.804 -0.798 2.199
H 1.355 -1.717 -1.841
H 0.200 -3.926 -0.760
H -1.893 -1.471 -0.810
H -1.446 -1.439 0.888
H -0.560 0.321 -2.323
H -0.112 2.750 -2.447
H -0.675 3.070 1.785
H -1.124 0.645 1.904

Bonds of each atom but hydrogen, with their lengths:
C1: C2 1.496, H16 1.085, H17 1.087, H18 1.091
C2: C1 1.496, O3 1.212, C4 1.545
O3: C2 1.212
C4: C2 1.545, O5 1.388, O6 1.415, C7 1.526
O5: C4 1.388, H19 0.972
O6: C4 1.415, H20 0.962
C7: C4 1.526, C8 1.506, H21 1.090, H22 1.088
C8: C7 1.506, C9 1.396, C15 1.395
C9: C8 1.396, C10 1.386, H23 1.080
C10: C9 1.386, C11 1.396, H24 1.081
C11: C10 1.396, C12 1.434, C14 1.394
C12: C11 1.434, N13 1.159
N13: C12 1.159
C14: C11 1.394, C15 1.388, H25 1.080
C15: C8 1.395, C14 1.388, H26 1.082

Double bond: C2=O3
Triple bond: C12#N13
Aromatic bonds: C8:C9, C8:C15, C9:C10, C10:C11, C11:C14, C14:C15

SMILES: CC(=O)C(O)(O)Cc1ccc(C#N)cc1